Computed proton affinities (isolated molecules, 298.15 K, ±0.03 eV):

COC(=O)C1CC(Cc2ccccc2)OC1=O

| ion formed | atom | proton affinity (eV) |
| --- | --- | --- |
| COC(=[OH+])C1CC(Cc2ccccc2)OC1=O | O | 9.155 |
| COC(=O)C1CC(Cc2ccccc2)OC1=[OH+] | O | 9.128 |
| COC(=O)C1CC(Cc2ccccc2)[OH+]C1=O | O | 8.139 |

C[Si](C)(C)C(O)Cc1ccc(C#N)cc1

| ion formed | atom | proton affinity (eV) |
| --- | --- | --- |
| C[Si](C)(C)C(O)Cc1ccc(C#[NH+])cc1 | N | 8.646 |
| C[Si](C)(C)C([OH2+])Cc1ccc(C#N)cc1 | O | 8.463 |

OCC1CCCC(C2CC2)N1

| ion formed | atom | proton affinity (eV) |
| --- | --- | --- |
| OCC1CCCC(C2CC2)[NH2+]1 | N | 10.236 |